# Computed enthalpies of isomers (gas phase, 298.15 K)

## C5H7F3O4 (±0.5 kcal/mol)

isomer,relative enthalpy (kcal/mol)
O=C(O)CCC(O)(O)C(F)(F)F,0.0
CC(=O)OC[C@H](O)OC(F)(F)F,13.4
O=C(OCCO)[C@H](O)C(F)(F)F,25.9
O=C(COC(F)(F)F)OCCO,27.2
CO[C@](O)(CC=O)OC(F)(F)F,30.7

## C5H11NOS (±0.4 kcal/mol)

isomer,relative enthalpy (kcal/mol)
CCCC(=O)SCN,0.0
CN(C)CSCC=O,25.8
ON[C@H]1CCCSC1,37.0

## C11H10N2O2 (±0.2 kcal/mol)

isomer,relative enthalpy (kcal/mol)
N#Cc1ccc([C@H]2COC(=O)[C@@H]2N)cc1,0.0
N#Cc1ccc([C@H]2COC(=O)[C@H]2N)cc1,0.1

## C13H13F (±0.2 kcal/mol)

isomer,relative enthalpy (kcal/mol)
C=C/C=C(/c1ccc(F)cc1)C1CC1,0.0
C=C/C=C(\c1ccc(F)cc1)C1CC1,0.7

## C3H6N2O3 (±0.18 kcal/mol)

isomer,relative enthalpy (kcal/mol)
CO[C@H]1N[C@@H]1[N+](=O)[O-],0.0
CO[C@H]1N[C@H]1[N+](=O)[O-],2.7

## C11H24OSi (±0.2 kcal/mol)

isomer,relative enthalpy (kcal/mol)
C[Si](C)(C)[C@H]1CCCC[C@H](CO)C1,0.0
C[Si](C)(C)[C@H]1CCCC[C@@H](CO)C1,0.1

## C8H11ClN2O2S (±0.6 kcal/mol)

isomer,relative enthalpy (kcal/mol)
COC(=O)n1c(Cl)nc(S)c1C(C)C,0.0
CN(C)c1cc(S(C)(=O)=O)cc(Cl)n1,10.9
CN(C)c1ncc(Cl)cc1S(C)(=O)=O,18.1
OCC[C@]1(Cl)Cc2nc(NO)sc2C1,37.4

## C12H20N2O (±0.2 kcal/mol)

isomer,relative enthalpy (kcal/mol)
CN1[C@H]2CCC[C@H](/C=N\O)[C@H]2[C@H]2CC[C@H]21,0.0
CN1[C@H]2CCC[C@H](/C=N/O)[C@@H]2[C@H]2CC[C@H]21,0.6
CN1[C@H]2CC[C@H]2[C@H]2[C@@H](/C=N\O)CCC[C@@H]21,4.9
CN1[C@H]2CCC[C@@H](/C=N\O)[C@@H]2[C@@H]2CC[C@H]21,29.1